## Calculated bonds broken and formed (gas phase, 298.15 K, bond dissociation enthalpies in kcal/mol, from a machine-learned potential, ±0.5 kcal/mol)

C=CN1CCOC(C(C)=O)C1 + S -> CC(=O)S + C=CN1CCOCC1: ΔH 0.7 kcal/mol
  broken: C-C in C=CN1CCOC(C(C)=O)C1 81.0, S-H in S 90.9
  formed: C-S in CC(=O)S 74.1, C-H in C=CN1CCOCC1 97.1